**Calculated electron affinities of radicals (isolated molecules, 298.15 K, ±0.5 kcal/mol)**

radical: anion | electron affinity (kcal/mol)
[C]#CCCN(C)C=C: [C-]#CCCN(C)C=C | 70.3
[CH2]C(=O)Nc1cc(S)nc(C(C)C)c1: [CH2-]C(=O)Nc1cc(S)nc(C(C)C)c1 | 53.0
CC(=O)[N]c1cc(S)nc(C(C)C)c1: CC(=O)[N-]c1cc(S)nc(C(C)C)c1 | 75.5
CC(=O)Nc1cc([S])nc(C(C)C)c1: CC(=O)Nc1cc([S-])nc(C(C)C)c1 | 62.4
[O]C(=O)CC=CCCO: O=C([O-])CC=CCCO | 88.5
O=C(O)[CH]C=CCCO: O=C(O)[CH-]C=CCCO | 46.2